**Conformers, calculated (isolated molecules, atoms numbered as in the SMILES, hydrogens last, machine-learned potential, ±0.4 kJ/mol)**

Cc1cnccc1C=O:

{"conformer": "1", "shape": "C6-C7-C8-O9 180°", "relative_energy_kj_per_mol": 0.0}
{"conformer": "2", "shape": "C6-C7-C8-O9 0°", "relative_energy_kj_per_mol": 3.2}

Cc1cnccc1S(C)(=O)=O:

{"conformer": "1", "shape": "C6-C7-S8-C9 103°", "relative_energy_kj_per_mol": 0.0}
{"conformer": "2", "shape": "C6-C7-S8-C9 0°", "relative_energy_kj_per_mol": 7.5}

FC(F)(F)c1cnccc1Cc1ccccc1:

{"conformer": "1", "shape": "F1-C2-C5-C6 123°; C9-C10-C11-C12 7°; C10-C11-C12-C13 -94°", "relative_energy_kj_per_mol": 0.0}
{"conformer": "2", "shape": "F1-C2-C5-C6 121°; C9-C10-C11-C12 55°; C10-C11-C12-C13 67°", "relative_energy_kj_per_mol": 1.2}
{"conformer": "3", "shape": "F1-C2-C5-C6 -4°; C9-C10-C11-C12 93°; C10-C11-C12-C13 136°", "relative_energy_kj_per_mol": 4.1}
{"conformer": "4", "shape": "F1-C2-C5-C6 -20°; C9-C10-C11-C12 -111°; C10-C11-C12-C13 -133°", "relative_energy_kj_per_mol": 5.6}

N#Cc1ccncc1C1CC1:

{"conformer": "1", "shape": "C7-C8-C9-C10 -106°", "relative_energy_kj_per_mol": 0.0}
{"conformer": "2", "shape": "C7-C8-C9-C10 143°", "relative_energy_kj_per_mol": 2.3}

N#Cc1ccncc1CO:

{"conformer": "1", "shape": "C7-C8-C9-O10 0°; C8-C9-O10-H16 -178°", "relative_energy_kj_per_mol": 0.0}
{"conformer": "2", "shape": "C7-C8-C9-O10 -16°; C8-C9-O10-H16 -74°", "relative_energy_kj_per_mol": 1.0}
{"conformer": "3", "shape": "C7-C8-C9-O10 106°; C8-C9-O10-H16 159°", "relative_energy_kj_per_mol": 2.6}
{"conformer": "4", "shape": "C7-C8-C9-O10 -106°; C8-C9-O10-H16 61°", "relative_energy_kj_per_mol": 3.1}

N#Cc1cnccc1C(=O)O:

{"conformer": "1", "shape": "C7-C8-C9-O10 179°; C8-C9-O11-H15 -180°", "relative_energy_kj_per_mol": 0.0}
{"conformer": "2", "shape": "C7-C8-C9-O10 0°; C8-C9-O11-H15 0°; hydrogen bond O11-H···N1 2.22 Å", "relative_energy_kj_per_mol": 13.6}
{"conformer": "3", "shape": "C7-C8-C9-O10 -139°; C8-C9-O11-H15 9°", "relative_energy_kj_per_mol": 27.2}